Cross cut from graphene, hydrogen on its rim, C74H34, heated, 1.5 ps at each temperature, computed

| temperature (K) | bonds left from before heating | pieces | outcome |
| --- | --- | --- | --- |
| 1000 | 100% | 1 | holds its shape |
| 1800 | 100% | 1 | holds its shape |
| 2500 | 100% | 1 | holds its shape |
| 3200 | 100% | 1 | holds its shape |
| 4000 | 100% | 1 | holds its shape |

---

Spider cut from graphene, hydrogen on its rim, C84H36, heated, 1.5 ps at each temperature

| temperature (K) | bonds left from before heating | pieces | outcome |
| --- | --- | --- | --- |
| 1000 | 100% | 1 | holds its shape |
| 1800 | 100% | 1 | holds its shape |
| 2500 | 100% | 1 | holds its shape |
| 3200 | 100% | 1 | holds its shape |
| 4000 | 99% | 1 | holds its shape |

---

Starfish cut from graphene, hydrogen on its rim, C58H24, heated, 1.5 ps at each temperature

| temperature (K) | bonds left from before heating | pieces | outcome |
| --- | --- | --- | --- |
| 1000 | 100% | 1 | holds its shape |
| 1800 | 100% | 1 | holds its shape |
| 2500 | 100% | 1 | holds its shape |
| 3200 | 100% | 1 | holds its shape |
| 4000 | 100% | 1 | holds its shape |